Binding of pairs of molecules, calculated (isolated molecules, best geometry found, against the relaxed molecules far apart, ±0.4 kJ/mol)

| pair | energy gained on contact (kJ/mol) | closest contact |
| --- | --- | --- |
| CCO with Fc1ccccc1 | 15.5 | H···C 2.60 Å |
| C=C(C)/C=N/N with CCl | 19.0 | N···H 2.46 Å |
| FC(F)F with Nc1ccccc1 | 21.1 | H···C 2.72 Å |
| N=C/C=C/N with F | 42.7 | N···H 1.66 Å |